Tautomeric equilibria, computed (isolated molecules, 298.15 K, ±0.03 eV)

{"tautomer_a": "C[Si](C)(C)C1CCC=C1O", "tautomer_b": "C[Si](C)(C)C1CCCC1=O", "delta_h_a_to_b_ev": -0.588, "delta_g_a_to_b_ev": -0.584, "b_at_equilibrium": ">99"}
{"tautomer_a": "C[Si](C)(C)C1=C(O)CCC1", "tautomer_b": "C[Si](C)(C)C1CCCC1=O", "delta_h_a_to_b_ev": -0.436, "delta_g_a_to_b_ev": -0.436, "b_at_equilibrium": ">99"}
{"tautomer_a": "Cc1ccc(C2CCC(Cl)=C2O)cc1", "tautomer_b": "Cc1ccc(C2CCC(Cl)C2=O)cc1", "delta_h_a_to_b_ev": -0.298, "delta_g_a_to_b_ev": -0.285, "b_at_equilibrium": ">99"}
{"tautomer_a": "Cc1ccc(C2=C(O)C(Cl)CC2)cc1", "tautomer_b": "Cc1ccc(C2CCC(Cl)C2=O)cc1", "delta_h_a_to_b_ev": -0.120, "delta_g_a_to_b_ev": -0.117, "b_at_equilibrium": 99}
{"tautomer_a": "Cc1ccc(C2=C(O)C(OC(F)(F)F)CC2)cc1", "tautomer_b": "Cc1ccc(C2CCC(OC(F)(F)F)C2=O)cc1", "delta_h_a_to_b_ev": -0.051, "delta_g_a_to_b_ev": -0.044, "b_at_equilibrium": 85}
{"tautomer_a": "Cc1ccc(C2CCC(OC(F)(F)F)=C2O)cc1", "tautomer_b": "Cc1ccc(C2CCC(OC(F)(F)F)C2=O)cc1", "delta_h_a_to_b_ev": -0.329, "delta_g_a_to_b_ev": -0.314, "b_at_equilibrium": ">99"}